Geometry, computed (gas phase, Å, at the energy minimum)

38
C13H22N2O
H -0.7677 3.8946 1.8911
H 0.5772 0.4514 -3.6491
C 1.3759 -1.9363 0.7093
H -1.5744 1.9620 -1.1104
H -1.0074 0.3377 -2.8715
C 1.5312 -1.0506 1.9340
H -0.8730 -3.1743 -2.9281
C -0.2096 -0.2316 -0.3310
H 0.7913 1.3123 -1.4462
H 0.4471 2.5737 0.1785
C 1.3140 0.4145 1.5751
C -0.6989 -2.2694 -2.3519
C 0.0343 -1.7313 -0.0063
H 2.1631 -1.7031 -0.0125
H 0.9312 -2.9689 -1.3769
C -1.6628 2.3203 -0.0858
H -1.3270 2.4050 2.6497
C 0.6522 0.2317 -1.5093
O 0.0061 -1.4171 -3.2379
H -1.9150 3.3796 -0.1294
H 2.5224 -1.1989 2.3634
H -1.6638 -1.8319 -2.0805
C -0.3846 2.1148 0.7231
H 1.6495 -0.2108 -1.4811
H -0.8101 0.2535 1.6558
H 0.8060 -1.3480 2.6953
H 0.3892 2.8120 2.6493
N -1.9081 -2.4519 1.6340
C 0.0184 -0.0546 -2.8639
N 0.0086 -2.6248 -1.1592
H 2.0906 0.7467 0.8775
H -2.4997 1.7981 0.3829
H 1.4153 1.0233 2.4718
C -1.0529 -2.1536 0.9138
H 1.4702 -2.9921 0.9670
H -1.2541 -0.1539 -0.6422
C -0.5228 2.8457 2.0574
C -0.0620 0.6262 0.9442

Structure: CC(C)[C@@H]1CCC[C@]2(C#N)NCOCC[C@H]12

35
C14H12BN3O4S
C -4.2149 -0.3916 1.0406
C 2.3888 1.0349 -0.7504
N 2.6736 -0.2191 -1.3668
O 1.2163 -0.0565 -3.3861
C 0.0980 -0.9751 -1.2611
C -1.0395 -0.3004 -1.6043
C 2.1968 2.1698 -1.5330
H 2.0225 2.3999 2.3254
C -2.1202 -0.3444 -0.6980
H 1.6597 4.4248 0.9455
H 1.2906 -3.0520 1.2075
H -3.0187 -1.5996 2.3322
H -1.0953 0.2477 -2.5341
C 1.9230 3.3838 -0.9144
H -3.4735 0.8674 -1.8743
H -0.8180 -3.2298 3.7991
H 1.7717 4.2652 -1.5210
H -5.0725 -0.3808 1.6986
C 2.3182 1.1157 0.6380
H 2.4534 0.2224 1.2343
N 0.2620 -1.6691 -0.1135
S 1.5295 -0.9335 -2.3086
C -3.0768 -1.0695 1.3949
H 2.2612 2.0905 -2.6075
C -3.3505 0.3155 -0.9491
O 1.9923 -2.2611 -2.5258
C -0.7320 -1.7247 0.7623
N -4.3661 0.3004 -0.1209
H 3.0597 -0.9090 -0.7361
O -1.1876 -2.6747 3.1081
B -0.3510 -2.5829 2.0420
C -1.9745 -1.0610 0.5094
C 1.8624 3.4749 0.4724
C 2.0682 2.3394 1.2475
O 0.8433 -3.2176 2.0470

Structure: O=S(=O)(Nc1ccccc1)c1cc2cnccc2c(B(O)O)n1

26
C11H13NO
C 2.2645 1.2259 0.1224
H -0.0226 2.3457 -1.2008
C -0.9067 1.6145 -3.0092
C 0.9681 1.0416 0.8644
C -0.9157 -2.0600 3.0635
H -1.1064 -1.8029 -1.4040
C 2.2470 0.4970 1.4344
H -1.9956 -1.9065 3.0457
C -0.4415 1.4882 -1.7069
H -0.6757 -3.0174 2.5986
H -1.9100 -1.3852 -3.6850
H 2.6948 2.2153 0.0914
H 0.5752 1.9232 1.3564
H 2.6625 0.9892 2.3000
N -1.4347 0.6140 -3.7180
C -0.0521 0.0996 0.3266
H -1.3847 -1.5019 0.7561
H 2.4009 0.6402 -0.7746
H -0.8511 2.5723 -3.5110
O -0.2430 -0.9974 2.4055
C -0.5202 0.2523 -1.0615
C -1.0559 -0.8018 -1.8085
H 2.3688 -0.5748 1.4151
C -0.6025 -0.8403 1.1119
C -1.4963 -0.5713 -3.1030
H -0.5674 -2.0593 4.0906

Structure: CO/C=C(/c1ccncc1)C1CC1

26
C11H13NO
H -0.3657 -0.6393 -3.9369
H -2.0656 -0.3415 -3.4894
C 0.0694 -0.2188 2.2312
H 0.2609 0.8153 2.4735
H -0.5405 -3.9011 1.6403
C -1.2038 -0.9910 -3.3340
C -0.4813 0.1638 -1.4523
H -1.4572 -2.0055 -3.6221
H -0.5593 -2.3765 -0.2788
C -0.1476 0.3909 -0.1691
C -0.3691 -2.8434 1.7954
C 0.2143 1.7910 0.2016
C 1.6464 2.1378 0.5085
H 1.3100 2.2723 -1.6774
H 1.8456 2.8186 1.3225
C 0.9897 2.6790 -0.7303
N -0.1583 -2.4659 3.0595
C -0.1578 -0.6140 0.9073
H 0.2290 -0.8527 4.2719
O -0.8506 -1.0353 -1.9589
H -0.4698 0.9827 -2.1625
H 0.7322 3.7267 -0.7493
C -0.3809 -1.9827 0.7067
H -0.5187 2.3020 0.8152
H 2.3730 1.3496 0.3783
C 0.0560 -1.1620 3.2489

Structure: CO/C=C(\c1ccncc1)C1CC1

22
C10H8FNO2
H 0.0044 -1.9685 2.7813
O -1.8531 2.0946 -3.9961
C 0.1831 0.2654 2.8855
C -1.2597 1.6983 -1.3891
C -0.0033 -0.7100 -0.7291
H -0.1255 -1.1599 -2.8384
H 2.4484 -1.9741 3.3367
C 2.0975 -1.4545 2.4454
H 2.6892 -0.5534 2.2850
F 2.3295 -2.3084 1.3640
H 0.4945 -1.6297 -0.4553
H 0.0486 0.9634 3.6896
C -0.9604 0.7458 -2.3543
H -1.7445 2.6168 -1.6790
C 0.6391 -1.1251 2.5188
N -1.3151 1.0246 -3.7520
C 0.0722 -0.0559 1.6313
C -0.2920 0.2286 0.2651
O -1.0503 0.1703 -4.5844
C -0.9212 1.4324 -0.0735
H -1.1430 2.1538 0.6999
C -0.3384 -0.4546 -2.0512

Structure: O=[N+]([O-])c1ccc(C2=C[C@@H]2CF)cc1

24
C8H11NO4
H -1.4267 3.4050 2.8814
C -0.5775 1.8739 1.6946
C 0.0869 -0.8095 0.9740
H -1.0445 -3.3245 -2.1970
H -0.8382 -2.5601 0.2825
O 0.3880 -2.6273 -3.4203
C -0.5194 2.8129 2.8542
C -0.2619 -1.3831 -1.4719
C 0.7107 0.8121 -0.8637
H 0.6982 -0.0119 -2.8375
O -1.5398 1.5592 1.0596
C -0.3112 -2.5340 -2.4418
O 0.6882 1.3837 1.4427
N 0.6885 0.3418 0.5153
C 0.8085 -0.3652 -1.8139
H 0.3590 3.4492 2.7918
C -0.0320 -1.9126 -0.0560
H 1.5742 1.4673 -0.9636
O -0.2491 -0.9511 2.1288
H -0.1942 1.3914 -1.0601
H -0.4423 2.2164 3.7618
H -1.2504 -0.9076 -1.4986
H 0.8949 -2.4908 -0.0233
H 1.7900 -0.8353 -1.7389

Structure: CC(=O)ON1CC[C@@H](C=O)CC1=O